## Conformers, computed (isolated molecules, atoms numbered as in the SMILES, hydrogens last, ±0.4 kJ/mol)

### C=Cc1cccc(/C=C/CC(C)(C)C)c1

conformer: shape, energy above the lowest (kJ/mol)
- 1: C1-C2-C3-C4 1°; C6-C7-C8-C9 169°; C8-C9-C10-C11 110°; C9-C10-C11-C12 -64°, 0.00
- 2: C1-C2-C3-C4 -168°; C6-C7-C8-C9 -10°; C8-C9-C10-C11 -114°; C9-C10-C11-C12 -178°, 0.17
- 3: C1-C2-C3-C4 10°; C6-C7-C8-C9 6°; C8-C9-C10-C11 -112°; C9-C10-C11-C12 -178°, 0.30
- 4: C1-C2-C3-C4 170°; C6-C7-C8-C9 164°; C8-C9-C10-C11 111°; C9-C10-C11-C12 58°, 0.50
- 5: C1-C2-C3-C4 -174°; C6-C7-C8-C9 -162°; C8-C9-C10-C11 113°; C9-C10-C11-C12 -60°, 0.55

### C=Cc1cccc(/C=C\CC(C)(C)C)c1

- 1: C1-C2-C3-C4 -172°; C6-C7-C8-C9 137°; C8-C9-C10-C11 -128°; C9-C10-C11-C12 59°, 0.00
- 2: C1-C2-C3-C4 171°; C6-C7-C8-C9 132°; C8-C9-C10-C11 125°; C9-C10-C11-C12 -66°, 0.30
- 3: C1-C2-C3-C4 -1°; C6-C7-C8-C9 -138°; C8-C9-C10-C11 128°; C9-C10-C11-C12 62°, 0.58
- 4: C1-C2-C3-C4 8°; C6-C7-C8-C9 -132°; C8-C9-C10-C11 115°; C9-C10-C11-C12 -62°, 0.60
- 5: C1-C2-C3-C4 1°; C6-C7-C8-C9 53°; C8-C9-C10-C11 108°; C9-C10-C11-C12 59°, 0.93

### C=Cc1cccc(/C=C/CC(C)C)c1

- 1: C1-C2-C3-C4 -178°; C6-C7-C8-C9 -13°; C8-C9-C10-C11 117°; C9-C10-C11-C12 -64°, 0.00
- 2: C1-C2-C3-C4 -1°; C6-C7-C8-C9 163°; C8-C9-C10-C11 116°; C9-C10-C11-C12 -66°, 0.10
- 3: C1-C2-C3-C4 3°; C6-C7-C8-C9 -18°; C8-C9-C10-C11 116°; C9-C10-C11-C12 -65°, 0.32
- 4: C1-C2-C3-C4 180°; C6-C7-C8-C9 163°; C8-C9-C10-C11 118°; C9-C10-C11-C12 -65°, 0.45
- 5: C1-C2-C3-C4 177°; C6-C7-C8-C9 161°; C8-C9-C10-C11 -119°; C9-C10-C11-C12 -174°, 0.54

### C=Cc1cccc(/C=C/CC(F)(F)F)c1

- 1: C1-C2-C3-C4 -173°; C6-C7-C8-C9 -13°; C8-C9-C10-C11 -119°; C9-C10-C11-F12 -178°, 0.00
- 2: C1-C2-C3-C4 5°; C6-C7-C8-C9 169°; C8-C9-C10-C11 119°; C9-C10-C11-F12 -63°, 0.02
- 3: C1-C2-C3-C4 0°; C6-C7-C8-C9 -13°; C8-C9-C10-C11 119°; C9-C10-C11-F12 -62°, 0.28
- 4: C1-C2-C3-C4 -174°; C6-C7-C8-C9 -163°; C8-C9-C10-C11 118°; C9-C10-C11-F12 58°, 0.35
- 5: C1-C2-C3-C4 -173°; C6-C7-C8-C9 163°; C8-C9-C10-C11 119°; C9-C10-C11-F12 178°, 0.52

### C=Cc1cccc(/C=C\CCC)c1

- 1: C1-C2-C3-C4 -171°; C6-C7-C8-C9 141°; C8-C9-C10-C11 107°; C9-C10-C11-C12 -179°, 0.00
- 2: C1-C2-C3-C4 9°; C6-C7-C8-C9 -141°; C8-C9-C10-C11 -109°; C9-C10-C11-C12 -178°, 1.40
- 3: C1-C2-C3-C4 -167°; C6-C7-C8-C9 145°; C8-C9-C10-C11 -138°; C9-C10-C11-C12 -179°, 1.66
- 4: C1-C2-C3-C4 9°; C6-C7-C8-C9 -141°; C8-C9-C10-C11 135°; C9-C10-C11-C12 -66°, 2.40
- 5: C1-C2-C3-C4 -8°; C6-C7-C8-C9 41°; C8-C9-C10-C11 134°; C9-C10-C11-C12 179°, 2.51

### C=Cc1cccc(/C=C\CCN)c1

- 1: C1-C2-C3-C4 -1°; C6-C7-C8-C9 -141°; C8-C9-C10-C11 -115°; C9-C10-C11-N12 64°; C10-C11-N12-H26 -64°, 0.00
- 2: C1-C2-C3-C4 176°; C6-C7-C8-C9 41°; C8-C9-C10-C11 -115°; C9-C10-C11-N12 64°; C10-C11-N12-H26 178°, 1.25
- 3: C1-C2-C3-C4 -164°; C6-C7-C8-C9 149°; C8-C9-C10-C11 100°; C9-C10-C11-N12 -169°; C10-C11-N12-H26 -176°, 3.36
- 4: C1-C2-C3-C4 3°; C6-C7-C8-C9 135°; C8-C9-C10-C11 -115°; C9-C10-C11-N12 66°; C10-C11-N12-H26 62°, 4.73